# Conformers, computed (gas phase, atoms numbered as in the SMILES, hydrogens last, machine-learned potential, ±0.4 kJ/mol)

## C[C@@H]1CCN(C[C@@H](N)C[C@H]2CCC[C@]2(C)N(C)C)C1

conformer  shape                                                                                        relative energy (kJ/mol)
1          C4-N5-C6-C7 -171°; N5-C6-C7-N8 61°; C6-C7-N8-H31 -49°; C6-C7-C9-C10 74°; C7-C9-C10-C11 70°   0.0
2          C4-N5-C6-C7 73°; N5-C6-C7-N8 57°; C6-C7-N8-H31 75°; C6-C7-C9-C10 71°; C7-C9-C10-C11 67°      0.4
3          C4-N5-C6-C7 71°; N5-C6-C7-N8 56°; C6-C7-N8-H31 -42°; C6-C7-C9-C10 60°; C7-C9-C10-C11 50°     8.4
4          C4-N5-C6-C7 136°; N5-C6-C7-N8 53°; C6-C7-N8-H31 -56°; C6-C7-C9-C10 169°; C7-C9-C10-C11 166°  9.2
5          C4-N5-C6-C7 172°; N5-C6-C7-N8 81°; C6-C7-N8-H31 65°; C6-C7-C9-C10 71°; C7-C9-C10-C11 65°     10.8

## C[C@@H]1CCN(C[C@H](N)C[C@H]2CCC[C@@]2(C)N(C)C)C1

conformer  shape                                                                                          relative energy (kJ/mol)
1          C4-N5-C6-C7 168°; N5-C6-C7-N8 -57°; C6-C7-N8-H31 -66°; C6-C7-C9-C10 -167°; C7-C9-C10-C11 83°   0.0
2          C4-N5-C6-C7 90°; N5-C6-C7-N8 58°; C6-C7-N8-H31 -47°; C6-C7-C9-C10 -162°; C7-C9-C10-C11 84°     6.3
3          C4-N5-C6-C7 -166°; N5-C6-C7-N8 -74°; C6-C7-N8-H31 175°; C6-C7-C9-C10 -176°; C7-C9-C10-C11 74°  14.6
4          C4-N5-C6-C7 -175°; N5-C6-C7-N8 -88°; C6-C7-N8-H31 -69°; C6-C7-C9-C10 -65°; C7-C9-C10-C11 163°  19.3
5          C4-N5-C6-C7 103°; N5-C6-C7-N8 -55°; C6-C7-N8-H31 56°; C6-C7-C9-C10 -173°; C7-C9-C10-C11 61°    24.6

## COc1c(O)cccc1S(=O)(=O)[C@H]1CC[C@@H](NC(C)=O)CC1

conformer  shape                                                                                                                                       relative energy (kJ/mol)
1          C1-O2-C3-C4 -89°; C3-C4-O5-H26 -9°; C8-C9-S10-O11 131°; C9-S10-C13-C14 60°; C15-C16-N17-C18 -81°; S10 on C13 axial; N17 on C16 equatorial   0.0
2          C1-O2-C3-C4 -92°; C3-C4-O5-H26 -8°; C8-C9-S10-O11 19°; C9-S10-C13-C14 173°; C15-C16-N17-C18 -79°; S10 on C13 equatorial; N17 on C16 axial   6.7
3          C1-O2-C3-C4 -89°; C3-C4-O5-H26 -9°; C8-C9-S10-O11 130°; C9-S10-C13-C14 62°; C15-C16-N17-C18 -149°; S10 on C13 axial; N17 on C16 equatorial  13.3
4          C1-O2-C3-C4 -89°; C3-C4-O5-H26 -9°; C8-C9-S10-O11 128°; C9-S10-C13-C14 62°; C15-C16-N17-C18 -161°                                           16.1
5          C1-O2-C3-C4 -76°; C3-C4-O5-H26 -16°; C8-C9-S10-O11 7°; C9-S10-C13-C14 179°; C15-C16-N17-C18 -158°; S10 on C13 axial; N17 on C16 equatorial  20.2

## COc1c(O)cccc1S(=O)(=O)[C@H]1CC[C@H](NC(C)=O)CC1

conformer  shape                                                                                                                                           relative energy (kJ/mol)
1          C1-O2-C3-C4 -92°; C3-C4-O5-H26 -8°; C8-C9-S10-O11 149°; C9-S10-C13-C14 175°; C15-C16-N17-C18 81°; S10 on C13 equatorial; N17 on C16 equatorial  0.0
2          C1-O2-C3-C4 92°; C3-C4-O5-H26 8°; C8-C9-S10-O11 -148°; C9-S10-C13-C14 62°; C15-C16-N17-C18 160°; S10 on C13 equatorial; N17 on C16 equatorial   0.1
3          C1-O2-C3-C4 -89°; C3-C4-O5-H26 -9°; C8-C9-S10-O11 -2°; C9-S10-C13-C14 61°; C15-C16-N17-C18 149°; S10 on C13 equatorial; N17 on C16 equatorial   2.8
4          C1-O2-C3-C4 -91°; C3-C4-O5-H26 -7°; C8-C9-S10-O11 146°; C9-S10-C13-C14 -64°; C15-C16-N17-C18 87°; S10 on C13 equatorial; N17 on C16 equatorial  9.5
5          C1-O2-C3-C4 92°; C3-C4-O5-H26 8°; C8-C9-S10-O11 -149°; C9-S10-C13-C14 63°; C15-C16-N17-C18 87°; S10 on C13 equatorial; N17 on C16 equatorial    10.4

## 2-aminomethylthiophene (NCc1cccs1)

conformer  shape                               relative energy (kJ/mol)
1          H8-N1-C2-C3 -54°; N1-C2-C3-C4 102°  0.0
2          H8-N1-C2-C3 66°; N1-C2-C3-C4 27°    2.8

## C[C@@](N)(C#N)CC#N

conformer  shape                                 relative energy (kJ/mol)
1          C1-C2-N3-H12 55°; C1-C2-C6-C7 -58°    0.0
2          C1-C2-N3-H12 179°; C1-C2-C6-C7 64°    1.5
3          C1-C2-N3-H12 -179°; C1-C2-C6-C7 174°  6.0
4          C1-C2-N3-H12 -180°; C1-C2-C6-C7 -57°  9.5
5          C1-C2-N3-H12 -53°; C1-C2-C6-C7 -179°  14.5